**Interaction energies, computed (isolated molecules, molecules kept rigid in the shapes that they have in contact, zero with the same shapes far apart, from a machine-learned potential, ±0.4 kJ/mol)**

**hydrazine, NN and isobutane, CC(C)C, N···C**

| distance (Å) | energy (kJ/mol) |
| --- | --- |
| 3.14 | -3 |
| 3.34 | -8 |
| 3.54 | -9 |
| 3.74 | -9 |
| 3.94 | -8 |
| 4.24 | -6 |
| 4.54 | -4 |
| 5.04 | -2 |
| 5.54 | -1 |
| 6.54 | 0 |
| 7.54 | 0 |
| 9.54 | 0 |

**N=C=NCCO and OC=O, N···H**

| distance (Å) | energy (kJ/mol) |
| --- | --- |
| 1.42 | -19 |
| 1.62 | -51 |
| 1.82 | -58 |
| 2.02 | -55 |
| 2.22 | -47 |
| 2.52 | -35 |
| 2.82 | -25 |
| 3.32 | -15 |
| 3.82 | -9 |
| 4.82 | -3 |
| 5.82 | -2 |
| 7.82 | -1 |

**CO/C=N/N and benzene, c1ccccc1, C···C**

| distance (Å) | energy (kJ/mol) |
| --- | --- |
| 2.96 | -8 |
| 3.16 | -15 |
| 3.36 | -16 |
| 3.56 | -16 |
| 3.76 | -14 |
| 4.06 | -10 |
| 4.36 | -8 |
| 4.86 | -4 |
| 5.36 | -2 |
| 6.36 | -1 |
| 7.36 | 0 |
| 9.36 | 0 |

**S=C=NCS and dimethyl ether, COC, S···O**

| distance (Å) | energy (kJ/mol) |
| --- | --- |
| 2.94 | -15 |
| 3.14 | -25 |
| 3.34 | -27 |
| 3.54 | -26 |
| 3.74 | -23 |
| 4.04 | -18 |
| 4.34 | -14 |
| 4.84 | -8 |
| 5.34 | -5 |
| 6.34 | -2 |
| 7.34 | -1 |
| 9.34 | 0 |

**C=C(C)CF and formaldehyde, C=O, C···C**

| distance (Å) | energy (kJ/mol) |
| --- | --- |
| 2.75 | -9 |
| 2.95 | -17 |
| 3.15 | -18 |
| 3.35 | -17 |
| 3.55 | -15 |
| 3.85 | -12 |
| 4.15 | -9 |
| 4.65 | -6 |
| 5.15 | -4 |
| 6.15 | -2 |
| 7.15 | -1 |
| 9.15 | 0 |

**OC/C=C/CF and methanethiol, CS, H···S**

| distance (Å) | energy (kJ/mol) |
| --- | --- |
| 2.07 | -17 |
| 2.27 | -26 |
| 2.47 | -28 |
| 2.67 | -27 |
| 2.87 | -24 |
| 3.17 | -20 |
| 3.47 | -16 |
| 3.97 | -11 |
| 4.47 | -8 |
| 5.47 | -4 |
| 6.47 | -2 |
| 8.47 | 0 |